# Bond lengths and angles of CC(=O)/C=N\C(=O)CB(O)O (calculated, isolated molecules, atoms numbered as in the SMILES, hydrogens last)

bond	length (Å)
C1-C2	1.498
C2=O3	1.210
C2-C4	1.514
C4=N5	1.265
N5-C6	1.408
C6=O7	1.214
C6-C8	1.497
C8-B9	1.588
B9-O10	1.353
B9-O11	1.361

angle	value (degrees)
C1-C2-O3	124.0
C1-C2-C4	116.7
O3-C2-C4	119.3
C2-C4-N5	123.3
C4-N5-C6	122.7
N5-C6-O7	119.6
N5-C6-C8	115.8
O7-C6-C8	124.2
C6-C8-B9	112.3
C8-B9-O10	122.6
C8-B9-O11	117.2
O10-B9-O11	120.2